# Computed geometry (isolated molecules, Å, at the energy minimum)

35
C11H16ClN3O2S2
C 1.41 -1.36 2.19
N -1.96 2.04 -3.06
H -5.67 1.96 -0.80
C -2.09 -0.02 -1.22
H 0.42 -0.95 2.01
H 0.21 0.84 0.87
H 2.59 1.08 1.41
C 3.79 -0.64 3.10
C 2.42 -1.05 1.09
S -4.83 0.00 -1.39
H 3.90 -2.40 1.85
C 0.95 0.82 0.06
H 1.19 -0.13 -1.86
H 4.11 0.39 3.03
C -3.20 0.59 -1.79
O -4.80 -0.37 -0.02
C 0.44 -0.08 -1.07
H 0.06 1.89 -2.94
O -5.19 -0.92 -2.41
H 4.59 -0.96 1.10
H 0.28 -1.10 -0.70
H -2.21 -0.82 -0.50
Cl 1.14 -3.15 2.27
C 2.32 0.40 0.60
H 1.02 1.84 -0.31
C 3.78 -1.33 1.73
H 2.25 -1.73 0.25
C -0.85 0.44 -1.62
H 4.43 -1.17 3.80
N -5.82 1.28 -1.53
N -3.15 1.58 -2.67
H -5.79 1.69 -2.45
S 2.07 -0.67 3.70
C -0.87 1.48 -2.56
H 3.06 0.53 -0.18

Structure: NS(=O)(=O)c1cc(CCC[C@H]2CCS[C@@H]2Cl)cnn1

34
C11H12ClN5O4S
N -0.58 -2.00 -1.63
O -1.79 1.97 -2.27
N -2.50 3.41 -0.42
Cl 1.23 -1.51 2.61
C -1.70 -2.14 2.17
S -2.51 1.89 -1.03
H -0.07 -0.16 -2.57
N 1.36 -2.32 -0.68
H -2.32 4.08 -1.16
C 2.20 0.88 0.93
C 0.73 0.56 0.94
C -0.15 1.33 0.20
O -2.42 -2.07 3.12
H 3.37 -0.79 -1.92
H -3.04 -0.40 0.62
C 0.20 -1.01 -1.96
C -2.00 -0.13 0.73
C -1.50 0.99 0.09
H 3.13 -1.05 0.59
H -0.83 -3.21 0.82
N 1.40 -1.19 -1.38
H 2.32 1.89 0.54
O -3.82 1.34 -0.96
N 0.17 -2.80 -0.83
C 0.20 -0.56 1.61
H 0.22 2.20 -0.34
H 2.29 0.61 -1.82
C -1.14 -0.91 1.50
C 3.05 -0.09 0.10
O -1.37 -3.31 1.62
H 4.06 0.32 0.04
H 2.58 0.88 1.95
C 2.58 -0.32 -1.33
H -3.34 3.61 0.10

Structure: NS(=O)(=O)c1cc(CCCn2cnnn2)c(Cl)c(C(=O)O)c1

32
C10H12F3NO4S2
F -1.78 2.71 3.34
C -0.00 -0.99 -0.04
O -0.48 -2.62 1.92
H 1.04 1.13 -3.54
N -1.02 -3.53 -0.29
F -1.73 0.88 4.48
H 2.90 -0.11 -2.95
C 0.14 1.62 -0.97
O -2.65 0.95 2.46
C 2.86 0.98 -2.88
S -2.76 -0.79 0.45
H 3.42 1.02 -0.81
C -1.08 1.09 -0.55
H -1.98 1.70 -0.57
F -0.45 1.11 2.77
C -1.17 -0.21 -0.07
C 2.61 1.39 -1.43
C 1.21 -0.46 -0.47
C 1.30 0.85 -0.93
H -1.76 -0.93 2.62
O 1.89 1.50 -3.77
C -2.65 -0.46 2.22
H -0.72 -3.68 -1.24
S 0.03 -2.66 0.58
H 3.82 1.38 -3.21
H -3.55 -0.89 2.66
H 2.09 -1.09 -0.43
H 0.18 2.64 -1.32
H 2.61 2.48 -1.37
H -1.98 -3.21 -0.19
O 1.32 -3.18 0.30
C -1.67 1.40 3.25

Structure: NS(=O)(=O)c1cc(CCO)ccc1SCOC(F)(F)F

29
C9H10N2O7S
H -2.10 1.36 3.11
O 2.06 -2.20 -0.54
O 2.23 2.41 1.72
H -0.82 -2.01 -3.65
O -0.41 -1.44 -2.99
H 3.63 1.86 -1.08
S 2.40 1.41 0.71
C -2.49 0.69 2.36
H 2.73 3.19 -0.58
H 0.09 1.63 2.23
H -3.30 -1.06 2.38
O -2.88 -0.49 3.03
H -3.36 1.17 1.89
C -0.18 0.99 1.40
C -0.79 -0.62 -0.79
O -2.28 -2.05 -1.97
C -1.44 0.44 1.31
N 2.37 -1.36 -1.61
C -1.74 -0.38 0.22
C 0.51 -0.08 -0.68
C 0.79 0.73 0.42
H 1.74 0.31 -2.49
C -1.23 -1.44 -1.94
O -2.97 -0.90 0.20
H 2.79 -2.82 -0.54
O 3.34 0.36 0.85
C 1.58 -0.37 -1.67
H -3.03 -1.49 -0.59
N 2.75 2.19 -0.70

Structure: NS(=O)(=O)c1cc(CO)c(O)c(C(=O)O)c1/C=N\O